## Reaction enthalpies from bond strengths, computed (isolated molecules, 298.15 K, bond dissociation enthalpies in kJ/mol, machine-learned potential, ±2 kJ/mol)

O=Cc1coc(CO)n1 + BrBr (bromine) -> O=Cc1coc(Br)n1 + OCBr
Broken: C-C in O=Cc1coc(CO)n1 455.1, Br-Br in BrBr (bromine) 192.5
Formed: C-Br in O=Cc1coc(Br)n1 352.2, C-Br in OCBr 287.5
ΔH = 647.6 - 639.7 = 7.9 kJ/mol

C=CC1CCN(Cl)CC1 + OO (hydrogen peroxide) -> OC1CCN(Cl)CC1 + C=CO (vinyl alcohol)
Broken: C-C in C=CC1CCN(Cl)CC1 419.2, O-O in OO (hydrogen peroxide) 209.5
Formed: C-O in OC1CCN(Cl)CC1 400.1, C-O in C=CO (vinyl alcohol) 458.8
ΔH = 628.7 - 858.9 = -230.2 kJ/mol

O=C=C(CC(=O)O)C(=O)O + C (methane) -> CC(=C=O)C(=O)O + CC(=O)O (acetic acid)
Broken: C-C in O=C=C(CC(=O)O)C(=O)O 390.0, C-H in C (methane) 438.0
Formed: C-C in CC(=C=O)C(=O)O 412.4, C-H in CC(=O)O (acetic acid) 412.6
ΔH = 828.0 - 825.0 = 3.0 kJ/mol

COC(=O)C1=NOCC1 + Br (hydrogen bromide) -> CBr (bromomethane) + O=C(O)C1=NOCC1
Broken: C-O in COC(=O)C1=NOCC1 374.1, Br-H in Br (hydrogen bromide) 364.7
Formed: C-Br in CBr (bromomethane) 293.5, O-H in O=C(O)C1=NOCC1 468.3
ΔH = 738.8 - 761.8 = -23.0 kJ/mol